Computed geometry (gas phase, Å, at the energy minimum):

O=C(O)CCC(=O)NCCCl, C6H10ClNO3

Rotational constants (GHz): 1.084, 0.795, 0.544

21
O=C(O)CCC(=O)NCCCl
O -0.23 -1.60 -1.70
C 0.12 -0.53 -2.14
O -0.47 0.04 -3.20
C 1.27 0.30 -1.63
C 1.89 -0.24 -0.35
C 1.06 0.12 0.86
O 1.32 1.08 1.57
N -0.01 -0.68 1.09
C -1.00 -0.31 2.08
C -1.80 0.91 1.69
Cl -2.69 0.63 0.16
H -1.19 -0.55 -3.47
H 2.01 0.32 -2.44
H 0.92 1.32 -1.51
H 2.01 -1.32 -0.43
H 2.87 0.21 -0.20
H -0.26 -1.34 0.37
H -1.66 -1.16 2.24
H -0.48 -0.09 3.02
H -1.15 1.76 1.53
H -2.54 1.15 2.45

CS[C@@H]1C[C@@H](N)[C@H](O[C@@H](C)P(C)C)S1, C9H20NOPS2

Rotational constants (GHz): 0.787, 0.297, 0.251

34
CS[C@@H]1C[C@@H](N)[C@H](O[C@@H](C)P(C)C)S1
C 3.10 1.39 -1.15
S 2.61 3.07 -0.73
C 1.00 2.78 0.03
C 1.00 1.87 1.26
C -0.42 1.34 1.43
N -1.42 2.33 1.85
C -0.82 0.80 0.06
O -0.18 -0.43 -0.12
C -0.66 -1.20 -1.23
C 0.50 -1.56 -2.13
P -1.58 -2.73 -0.68
C -2.72 -1.98 0.55
C -0.33 -3.42 0.48
S -0.26 2.09 -1.12
H 3.93 1.48 -1.85
H 2.27 0.88 -1.64
H 3.42 0.83 -0.28
H 0.67 3.78 0.30
H 1.35 2.41 2.13
H 1.66 1.02 1.09
H -0.44 0.51 2.14
H -1.48 3.07 1.17
H -1.15 2.74 2.73
H -1.90 0.71 -0.03
H -1.38 -0.60 -1.79
H 0.18 -2.22 -2.93
H 1.28 -2.06 -1.55
H 0.93 -0.65 -2.57
H -3.25 -2.78 1.07
H -2.19 -1.37 1.28
H -3.47 -1.37 0.04
H 0.48 -3.88 -0.07
H 0.06 -2.65 1.14
H -0.81 -4.20 1.08